Conformers, calculated (isolated molecules, atoms numbered as in the SMILES, hydrogens last, from a machine-learned potential, ±0.4 kJ/mol)

**C=CC/C=C\N(C)CB(O)O**

{"conformer": "1", "shape": "C1-C2-C3-C4 -126°; C2-C3-C4-C5 110°; C4-C5-N6-C7 164°; C5-N6-C8-B9 147°; N6-C8-B9-O10 168°", "delta_e_kj_per_mol": 0.0}
{"conformer": "2", "shape": "C1-C2-C3-C4 127°; C2-C3-C4-C5 -111°; C4-C5-N6-C7 73°; C5-N6-C8-B9 71°; N6-C8-B9-O10 -165°", "delta_e_kj_per_mol": 1.8}
{"conformer": "3", "shape": "C1-C2-C3-C4 -131°; C2-C3-C4-C5 94°; C4-C5-N6-C7 0°; C5-N6-C8-B9 -71°; N6-C8-B9-O10 -157°", "delta_e_kj_per_mol": 6.5}

**C=CC/C=C/N(C)C[C@@H]1CO1**

{"conformer": "1", "shape": "C1-C2-C3-C4 118°; C2-C3-C4-C5 113°; C4-C5-N6-C7 -7°; C5-N6-C8-C9 76°; N6-C8-C9-C10 151°", "delta_e_kj_per_mol": 0.0}
{"conformer": "2", "shape": "C1-C2-C3-C4 -9°; C2-C3-C4-C5 110°; C4-C5-N6-C7 -7°; C5-N6-C8-C9 76°; N6-C8-C9-C10 151°", "delta_e_kj_per_mol": 0.6}
{"conformer": "3", "shape": "C1-C2-C3-C4 116°; C2-C3-C4-C5 -20°; C4-C5-N6-C7 -7°; C5-N6-C8-C9 79°; N6-C8-C9-C10 151°", "delta_e_kj_per_mol": 1.9}
{"conformer": "4", "shape": "C1-C2-C3-C4 -123°; C2-C3-C4-C5 111°; C4-C5-N6-C7 -7°; C5-N6-C8-C9 76°; N6-C8-C9-C10 151°", "delta_e_kj_per_mol": 2.8}
{"conformer": "5", "shape": "C1-C2-C3-C4 118°; C2-C3-C4-C5 122°; C4-C5-N6-C7 152°; C5-N6-C8-C9 75°; N6-C8-C9-C10 152°", "delta_e_kj_per_mol": 3.1}

**C=CC/C=C\N(C)C[C@@H]1CO1**

{"conformer": "1", "shape": "C1-C2-C3-C4 -6°; C2-C3-C4-C5 109°; C4-C5-N6-C7 166°; C5-N6-C8-C9 152°; N6-C8-C9-C10 153°", "delta_e_kj_per_mol": 0.0}
{"conformer": "2", "shape": "C1-C2-C3-C4 10°; C2-C3-C4-C5 -90°; C4-C5-N6-C7 -7°; C5-N6-C8-C9 81°; N6-C8-C9-C10 152°", "delta_e_kj_per_mol": 1.1}
{"conformer": "3", "shape": "C1-C2-C3-C4 -9°; C2-C3-C4-C5 93°; C4-C5-N6-C7 -2°; C5-N6-C8-C9 -84°; N6-C8-C9-C10 19°", "delta_e_kj_per_mol": 1.5}
{"conformer": "4", "shape": "C1-C2-C3-C4 -127°; C2-C3-C4-C5 109°; C4-C5-N6-C7 163°; C5-N6-C8-C9 153°; N6-C8-C9-C10 154°", "delta_e_kj_per_mol": 2.3}
{"conformer": "5", "shape": "C1-C2-C3-C4 116°; C2-C3-C4-C5 129°; C4-C5-N6-C7 -3°; C5-N6-C8-C9 79°; N6-C8-C9-C10 150°", "delta_e_kj_per_mol": 6.2}

**C=CC/C=C\N(C)CN**

{"conformer": "1", "shape": "C1-C2-C3-C4 10°; C2-C3-C4-C5 -89°; C4-C5-N6-C7 -7°; C5-N6-C8-N9 76°; N6-C8-N9-H22 -56°", "delta_e_kj_per_mol": 0.0}
{"conformer": "2", "shape": "C1-C2-C3-C4 9°; C2-C3-C4-C5 -92°; C4-C5-N6-C7 5°; C5-N6-C8-N9 -75°; N6-C8-N9-H22 58°", "delta_e_kj_per_mol": 3.3}
{"conformer": "3", "shape": "C1-C2-C3-C4 -131°; C2-C3-C4-C5 84°; C4-C5-N6-C7 157°; C5-N6-C8-N9 71°; N6-C8-N9-H22 68°", "delta_e_kj_per_mol": 4.2}
{"conformer": "4", "shape": "C1-C2-C3-C4 117°; C2-C3-C4-C5 99°; C4-C5-N6-C7 6°; C5-N6-C8-N9 -77°; N6-C8-N9-H22 -63°", "delta_e_kj_per_mol": 4.3}
{"conformer": "5", "shape": "C1-C2-C3-C4 129°; C2-C3-C4-C5 -115°; C4-C5-N6-C7 153°; C5-N6-C8-N9 67°; N6-C8-N9-H22 -53°", "delta_e_kj_per_mol": 4.7}

**C=CC/C=C/N(C)COc1ccccc1**

{"conformer": "1", "shape": "C1-C2-C3-C4 117°; C2-C3-C4-C5 115°; C4-C5-N6-C7 -8°; C5-N6-C8-O9 74°; N6-C8-O9-C10 178°", "delta_e_kj_per_mol": 0.0}
{"conformer": "2", "shape": "C1-C2-C3-C4 -9°; C2-C3-C4-C5 112°; C4-C5-N6-C7 -9°; C5-N6-C8-O9 75°; N6-C8-O9-C10 178°", "delta_e_kj_per_mol": 0.5}
{"conformer": "3", "shape": "C1-C2-C3-C4 115°; C2-C3-C4-C5 -13°; C4-C5-N6-C7 8°; C5-N6-C8-O9 -76°; N6-C8-O9-C10 -176°", "delta_e_kj_per_mol": 2.1}

**C=CC/C=C\N(C)COc1ccccc1**

{"conformer": "1", "shape": "C1-C2-C3-C4 -10°; C2-C3-C4-C5 102°; C4-C5-N6-C7 164°; C5-N6-C8-O9 -67°; N6-C8-O9-C10 173°", "delta_e_kj_per_mol": 0.0}
{"conformer": "2", "shape": "C1-C2-C3-C4 10°; C2-C3-C4-C5 -85°; C4-C5-N6-C7 -13°; C5-N6-C8-O9 78°; N6-C8-O9-C10 178°", "delta_e_kj_per_mol": 2.0}
{"conformer": "3", "shape": "C1-C2-C3-C4 119°; C2-C3-C4-C5 100°; C4-C5-N6-C7 147°; C5-N6-C8-O9 79°; N6-C8-O9-C10 179°", "delta_e_kj_per_mol": 3.9}
{"conformer": "4", "shape": "C1-C2-C3-C4 -12°; C2-C3-C4-C5 83°; C4-C5-N6-C7 -1°; C5-N6-C8-O9 75°; N6-C8-O9-C10 -179°", "delta_e_kj_per_mol": 4.2}
{"conformer": "5", "shape": "C1-C2-C3-C4 -8°; C2-C3-C4-C5 107°; C4-C5-N6-C7 -34°; C5-N6-C8-O9 77°; N6-C8-O9-C10 180°", "delta_e_kj_per_mol": 5.5}